Computed proton affinities (isolated molecules, 298.15 K, ±0.5 kcal/mol):

**O=CCCCCS**

ion formed	atom	proton affinity (kcal/mol)
[OH+]=CCCCCS	O	202.2
O=CCCCC[SH2+]	S	192.6

**O=P(O)(O)CCCCF**

ion formed	atom	proton affinity (kcal/mol)
OP(O)(=[OH+])CCCCF	O	214.2
O=P(O)([OH2+])CCCCF	O	184.1

**O=P(O)(O)OCCCCBr**

ion formed	atom	proton affinity (kcal/mol)
OP(O)(=[OH+])OCCCCBr	O	210.6
O=P(O)(O)[OH+]CCCCBr	O	189.5
O=P(O)([OH2+])OCCCCBr	O	183.1

**O=P(O)(O)OCCCCCc1ccccc1**

ion formed	atom	proton affinity (kcal/mol)
OP(O)(=[OH+])OCCCCCc1ccccc1	O	214.8
O=P(O)(O)[OH+]CCCCCc1ccccc1	O	190.0
O=P(O)([OH2+])OCCCCCc1ccccc1	O	187.8